Isomers of C13H19NO, calculated (gas phase, 298.15 K, ±1 kJ/mol):

isomer	enthalpy above the lowest of these (kJ/mol)
CC(C)(C)[C@H]1c2ccccc2C[C@H]1NO	15
CC(C)(C)[C@H]1c2ccccc2C[C@@H]1NO	0